A distorted molecule: calculated positions (Å) and forces (eV/Å, ±0.009); atoms in the order of the SMILES, hydrogens last

# C[S@@](=O)[C@H]1CCC=C1c1ccc(F)cc1

Energy above the relaxed shape: 6.925 eV

atom x y z Fx Fy Fz
C1 -1.164 0.447 2.384 -1.187 16.222 3.553
S2 -1.634 1.629 0.861 -0.011 -0.290 1.834
O3 -1.930 3.016 1.419 0.939 -1.719 -0.662
C4 0.090 1.553 0.137 -1.155 2.669 -1.073
C5 1.137 2.347 1.001 -2.018 -1.844 -0.597
C6 2.120 1.159 1.352 3.285 12.837 9.546
C7 1.782 0.131 0.722 -2.914 -12.294 -8.320
C8 0.669 0.260 -0.095 0.409 -3.126 0.526
C9 -0.023 -0.766 -1.026 3.306 -0.732 2.957
C10 0.336 -2.213 -0.907 0.097 4.777 0.614
C11 -0.248 -3.060 -1.691 -0.516 -5.032 -1.157
C12 -1.189 -2.663 -2.625 1.588 -13.626 -0.888
F13 -1.794 -3.641 -3.497 1.240 1.439 1.809
C14 -1.473 -1.524 -2.742 -6.569 17.466 -4.236
C15 -0.907 -0.401 -1.954 -0.472 -4.484 -0.769
H16 -2.053 0.435 2.824 -3.545 -0.079 2.294
H17 -0.982 -0.301 2.012 4.369 -13.796 -6.442
H18 -0.456 1.128 2.911 -0.238 -1.275 -0.292
H19 -0.215 1.902 -0.872 0.665 0.909 0.492
H20 0.573 2.867 1.784 0.484 -0.271 0.229
H21 1.636 3.077 0.434 0.559 0.897 -0.818
H22 3.094 1.722 1.222 -0.314 -1.613 0.077
H23 2.012 1.073 2.533 0.597 -0.210 -1.866
H24 2.409 -0.851 0.689 -1.158 1.802 0.160
H25 1.074 -2.568 -0.273 1.150 -0.166 1.368
H26 -0.017 -4.139 -1.596 -0.141 0.749 -0.209
H27 -2.335 -1.087 -3.598 2.615 -1.749 2.515
H28 -1.258 0.547 -2.006 -1.063 2.536 -0.645

Bond to hydrogen, length, relaxed length, force on H away from its neighbour:
C1–H16 0.992 1.087 4.195
C1–H17 0.855 1.088 15.802
C1–H18 1.115 1.088 -1.068
C4–H19 1.110 1.091 -0.344
C5–H20 1.096 1.089 -0.214
C5–H21 1.050 1.088 1.330
C6–H22 1.132 1.091 -1.081
C6–H23 1.189 1.093 -1.892
C7–H24 1.166 1.081 -2.146
C10–H25 1.036 1.080 1.714
C11–H26 1.108 1.079 -0.777
C14–H27 1.291 1.080 -4.006
C15–H28 1.012 1.080 2.777